Calculated isomers (isolated molecules, 298.15 K, ±1 kJ/mol)

C11H17Cl

isomer: ΔH relative to the lowest isomer listed (kJ/mol)
ClC[C@@H]1C=CCC[C@H]1C1CCC1: 0
ClC[C@@H]1C=CCC[C@@H]1C1CCC1: 6

C8H13F4NO

OC[C@@H](C(F)F)C(F)(F)[C@H]1CCNC1: 0
OC[C@@H](C(F)F)C(F)(F)[C@@H]1CCNC1: 1